# Calculated bond dissociation enthalpy by substituent (gas phase, 298.15 K, ±0.5 kcal/mol)

substituent: molecule | product | bond dissociation enthalpy (kcal/mol)
vinyl: C=Cc1ccc(OC)cn1 | C=Cc1ccc(OC)[c]n1 + [H] | 105.1
tert-butyl: COc1ccc(C(C)(C)C)nc1 | COc1[c]nc(C(C)(C)C)cc1 + [H] | 105.1
dimethylamino: COc1ccc(N(C)C)nc1 | COc1[c]nc(N(C)C)cc1 + [H] | 105.3
cyclopropyl: COc1ccc(C2CC2)nc1 | COc1[c]nc(C2CC2)cc1 + [H] | 105.5
benzyl: COc1ccc(Cc2ccccc2)nc1 | COc1[c]nc(Cc2ccccc2)cc1 + [H] | 105.6
cyano: COc1ccc(C#N)nc1 | COc1[c]nc(C#N)cc1 + [H] | 106.5
acetamido: COc1ccc(NC(C)=O)nc1 | COc1[c]nc(NC(C)=O)cc1 + [H] | 106.7
bromo: COc1ccc(Br)nc1 | COc1[c]nc(Br)cc1 + [H] | 106.8
acetoxy: COc1ccc(OC(C)=O)nc1 | COc1[c]nc(OC(C)=O)cc1 + [H] | 106.9
nitro: COc1ccc([N+](=O)[O-])nc1 | COc1[c]nc([N+](=O)[O-])cc1 + [H] | 107.1
fluoro: COc1ccc(F)nc1 | COc1[c]nc(F)cc1 + [H] | 107.5
carboxy: COc1ccc(C(=O)O)nc1 | COc1[c]nc(C(=O)O)cc1 + [H] | 107.8

ethynyl: C#CCS(=O)(=O)NCCN | C#C[CH2] + NCCN[S](=O)=O | 60.6
cyano: N#CCS(=O)(=O)NCCN | [CH2]C#N + NCCN[S](=O)=O | 62.9
mercapto: NCCNS(=O)(=O)CS | NCCN[S](=O)=O + [CH2]S | 67.3
acetoxy: CC(=O)OCS(=O)(=O)NCCN | [CH2]OC(C)=O + NCCN[S](=O)=O | 68.2
methoxycarbonyl: COC(=O)CS(=O)(=O)NCCN | [CH2]C(=O)OC + NCCN[S](=O)=O | 68.2
acetyl: CC(=O)CS(=O)(=O)NCCN | [CH2]C(C)=O + NCCN[S](=O)=O | 68.2
bromo: NCCNS(=O)(=O)CBr | NCCN[S](=O)=O + [CH2]Br | 69.8
fluoro: NCCNS(=O)(=O)CF | NCCN[S](=O)=O + [CH2]F | 70.0
isopropyl: CC(C)CS(=O)(=O)NCCN | [CH2]C(C)C + NCCN[S](=O)=O | 73.9
H: CS(=O)(=O)NCCN | [CH3] + NCCN[S](=O)=O | 74.0
methyl: CCS(=O)(=O)NCCN | [CH2]C + NCCN[S](=O)=O | 74.1
aminomethyl: NCCNS(=O)(=O)CCN | NCCN[S](=O)=O + [CH2]CN | 74.9

2-furyl: COC(=O)C(=S)Cc1ccco1 | COC(=O)C(=S)[CH]c1ccco1 + [H] | 72.9
ethynyl: C#CCC(=S)C(=O)OC | C#C[CH]C(=S)C(=O)OC + [H] | 75.9
4-(trifluoromethyl)phenyl: COC(=O)C(=S)Cc1ccc(C(F)(F)F)cc1 | COC(=O)C(=S)[CH]c1ccc(C(F)(F)F)cc1 + [H] | 78.1
chloromethyl: COC(=O)C(=S)CCCl | COC(=O)C(=S)[CH]CCl + [H] | 81.0
H: COC(=O)C(C)=S | [CH2]C(=S)C(=O)OC + [H] | 82.0
methoxycarbonyl: COC(=O)CC(=S)C(=O)OC | COC(=O)[CH]C(=S)C(=O)OC + [H] | 82.4